Distorted molecules: computed positions (Å) and forces (eV/Å, ±0.009); atoms in the order of the SMILES, hydrogens last

C=C(CO/C=C\C(=O)OC)OC(C)=O

Energy above the relaxed shape: 10.050 eV

C1: at (0.354, 1.769, -0.871); force (7.037, 14.265, 0.437)
C2: at (-0.748, 1.522, -0.695); force (-18.755, -3.548, -3.318)
C3: at (-1.364, 0.107, -0.977); force (-0.786, -0.932, 5.245)
O4: at (-0.213, -0.848, -0.745); force (-2.093, 1.497, -0.547)
C5: at (0.143, -0.880, 0.558); force (-7.000, 3.070, -1.299)
C6: at (1.147, -1.478, 0.967); force (9.043, -5.504, 6.802)
C7: at (2.220, -2.267, 0.217); force (-2.592, -0.748, -3.781)
O8: at (2.114, -2.393, -1.038); force (1.073, 0.592, 3.470)
O9: at (3.092, -3.055, 0.915); force (-6.683, 5.149, 4.265)
C10: at (3.911, -3.725, 0.195); force (4.845, -2.662, -1.072)
O11: at (-1.888, 2.695, -1.157); force (1.936, -4.544, 5.361)
C12: at (-2.601, 2.500, 0.401); force (-3.208, 8.461, -10.517)
C13: at (-3.655, 3.600, 0.087); force (-5.620, -4.204, 2.500)
O14: at (-2.119, 1.992, 1.249); force (2.785, -4.159, 6.380)
H15: at (0.709, 2.886, -0.902); force (-1.194, -1.644, 0.073)
H16: at (1.090, 1.337, -1.055); force (10.920, -8.084, -2.177)
H17: at (-2.193, -0.092, 0.020); force (2.244, 0.322, -2.836)
H18: at (-1.978, -0.214, -1.841); force (1.164, 0.858, 0.035)
H19: at (-0.628, -0.487, 1.324); force (1.303, -0.405, -1.455)
H20: at (1.351, -1.677, 2.210); force (-0.929, 1.044, -3.639)
H21: at (4.349, -2.956, -0.416); force (1.253, -0.748, -1.133)
H22: at (4.594, -4.134, 0.997); force (-0.012, 0.055, -1.551)
H23: at (3.443, -4.522, -0.345); force (-0.059, -0.452, -0.680)
H24: at (-3.346, 4.569, -0.201); force (0.805, 0.415, -0.396)
H25: at (-4.519, 3.102, -0.683); force (2.854, 1.486, 1.673)
H26: at (-4.365, 3.642, 1.059); force (1.669, 0.420, -1.841)

CCC1=CCC[C@@H]1OC

Energy above the relaxed shape: 0.331 eV

C1: at (-0.231, 3.123, 0.062); force (-0.032, 0.023, -0.019)
C2: at (0.093, 1.787, 0.708); force (0.043, 0.002, 0.023)
C3: at (0.032, 0.623, -0.224); force (-0.220, -0.073, 0.428)
C4: at (-0.251, 0.609, -1.529); force (-0.001, -0.029, -0.029)
C5: at (-0.160, -0.769, -2.124); force (-0.021, -0.018, 0.006)
C6: at (-0.094, -1.677, -0.884); force (-0.016, 0.007, 0.042)
C7: at (0.373, -0.762, 0.259); force (-0.011, -0.840, 0.727)
O8: at (-0.240, -1.110, 1.540); force (-1.442, 5.492, -3.029)
C9: at (0.124, -2.241, 2.059); force (1.297, -3.545, 1.392)
H10: at (-1.238, 3.120, -0.356); force (0.019, -0.001, 0.010)
H11: at (-0.173, 3.930, 0.791); force (0.001, -0.006, -0.002)
H12: at (0.465, 3.349, -0.746); force (0.001, 0.000, 0.006)
H13: at (-0.585, 1.592, 1.542); force (-0.010, -0.005, 0.002)
H14: at (1.093, 1.818, 1.154); force (-0.011, 0.002, -0.008)
H15: at (-0.478, 1.487, -2.119); force (0.033, -0.016, 0.031)
H16: at (0.740, -0.865, -2.736); force (0.006, 0.005, 0.012)
H17: at (-1.005, -1.007, -2.772); force (0.004, 0.004, 0.011)
H18: at (-1.097, -2.021, -0.627); force (0.008, -0.001, -0.006)
H19: at (0.540, -2.549, -1.029); force (-0.008, 0.007, 0.010)
H20: at (1.460, -0.846, 0.419); force (-0.028, 0.017, -0.005)
H21: at (-0.172, -3.087, 1.433); force (0.065, -0.433, 0.077)
H22: at (-0.368, -2.326, 3.024); force (0.068, -0.255, 0.149)
H23: at (1.208, -2.276, 2.203); force (0.256, -0.335, 0.173)

COC(=O)c1cccc(/C=C\c2ccco2)c1

Energy above the relaxed shape: 10.632 eV

C1: at (-2.434, 1.342, 3.005); force (-9.642, 2.900, -7.456)
O2: at (-1.790, 1.271, 1.818); force (4.961, 0.225, -0.765)
C3: at (-0.604, 1.996, 1.884); force (-3.642, -5.486, -10.561)
O4: at (-0.285, 2.719, 2.657); force (2.642, 5.699, 7.936)
C5: at (0.092, 1.935, 0.489); force (3.955, 4.345, 6.820)
C6: at (1.370, 2.504, 0.447); force (2.665, 6.191, -0.040)
C7: at (2.245, 2.469, -0.774); force (-4.837, -3.594, 2.968)
C8: at (1.861, 1.372, -1.658); force (2.049, 1.690, -4.165)
C9: at (0.623, 0.582, -1.669); force (4.779, 6.176, 4.220)
C10: at (0.272, -0.250, -2.768); force (-1.185, -4.258, 3.849)
C11: at (-0.043, -1.649, -2.431); force (0.945, 7.397, -5.297)
C12: at (-0.042, -2.339, -1.325); force (-0.178, -4.484, 7.187)
C13: at (0.330, -2.216, 0.113); force (4.105, 0.559, -3.103)
C14: at (0.326, -3.586, 0.668); force (-2.927, 4.456, -10.783)
C15: at (-0.415, -4.271, -0.281); force (2.529, 1.013, 2.167)
O16: at (-0.556, -3.768, -1.466); force (0.520, 3.575, -0.400)
C17: at (0.086, 1.055, -0.374); force (-9.671, -12.618, -9.242)
H18: at (-2.134, 1.072, 3.855); force (3.338, -2.512, 6.277)
H19: at (-2.907, 2.386, 3.018); force (0.762, -1.126, 0.810)
H20: at (-3.358, 0.729, 2.555); force (1.209, 0.775, 2.461)
H21: at (1.475, 3.404, 1.277); force (0.465, -2.330, -2.125)
H22: at (3.039, 3.143, -0.922); force (0.880, 0.237, -0.107)
H23: at (2.587, 1.404, -2.661); force (-1.906, -0.555, 2.415)
H24: at (0.295, 0.139, -3.755); force (0.034, -0.106, -0.647)
H25: at (-0.233, -2.032, -3.365); force (-0.783, -2.161, -1.533)
H26: at (1.296, -1.392, 0.332); force (-3.489, -2.139, -0.314)
H27: at (0.375, -3.718, 1.571); force (0.881, -2.097, 9.317)
H28: at (-0.681, -5.220, -0.104); force (-1.376, -3.371, -0.058)
H29: at (-1.081, 0.376, -0.325); force (2.916, 1.601, 0.163)